**Geometry, calculated (isolated molecules, Å, at the energy minimum)**

CC[C@H]1C[C@H]2CCC[C@H]2CC[C@@H]1S, C12H22S

Rotational constants (GHz): 1.225, 0.430, 0.346

35
C12H22S
H -2.3807 -1.9072 2.1473
H -0.4696 2.5028 1.9076
C -3.2728 -1.4310 0.2549
S -2.0636 0.4920 3.0755
C -1.2606 0.5874 1.4314
C 1.7366 -0.9417 -1.9185
H -0.1137 -1.1896 1.6982
H 3.1292 2.0668 -1.3787
H 3.2108 0.0886 -3.1803
H 1.0368 2.8539 0.2068
H -1.7063 -2.7972 0.8050
C -0.8854 -0.8365 1.0042
H -3.0000 -1.3058 -0.7929
H -0.1886 1.9427 -0.6359
C -0.0916 1.5667 1.4917
H 0.9639 -0.7339 -2.6649
H -2.0023 0.9745 0.7292
C -0.2968 -0.8699 -0.4146
C 1.6538 0.8804 -0.2662
H -2.0587 1.8084 3.3114
H 0.6512 1.1918 2.2014
C -2.0678 -1.8114 1.1064
H -0.8490 -0.1926 -1.0726
C 2.3669 1.3089 -1.5575
H -4.0367 -2.2051 0.3070
H -3.7240 -0.5027 0.6036
H 2.3959 0.8650 0.5372
C 1.1973 -0.5895 -0.5196
H 1.9993 -1.9957 -2.0065
H 3.7752 -0.3249 -1.5611
H -0.4621 -1.8733 -0.8185
C 2.9085 0.0081 -2.1370
H 1.6976 -1.2313 0.2104
C 0.5719 1.8667 0.1470
H 1.6353 1.7344 -2.2514

CC[C@H]1C[C@H]2CCC[C@@H]2CC[C@@H]1S, C12H22S

Rotational constants (GHz): 0.975, 0.488, 0.360

35
C12H22S
H -2.7751 -0.0407 -3.1724
C -1.6193 -0.7873 1.1581
H -2.4344 -1.4038 1.5440
C 2.5886 1.1712 0.8430
C -0.3371 -1.1307 1.9160
H 3.2465 0.3061 0.7146
C 1.1358 0.7009 0.7055
C -2.7491 -0.9081 -1.1638
C -1.4762 -1.0380 -0.3315
C 2.9766 2.2741 -0.1317
H -0.4115 0.2585 -3.2233
S 0.2240 1.2821 3.1676
H 1.2848 -1.1269 -0.4662
C 0.9219 -0.1002 -0.5840
H -2.4189 -1.7530 -3.1561
H 2.3285 3.1418 -0.0037
H -1.9023 0.2530 1.3450
H -1.0879 -2.0576 -0.4648
H -3.4434 -1.7324 -1.0037
H 2.9011 1.9520 -1.1697
H -0.5775 -1.4206 2.9403
H -0.1472 -1.4070 -2.7286
H 1.6293 -0.4910 2.4173
H 0.1169 -2.0128 1.4533
H 4.0028 2.5976 0.0362
H 0.5088 1.5976 0.6193
C -2.2475 -0.8190 -2.6236
H 2.7396 1.5333 1.8616
H 0.1942 0.5243 4.2702
H -0.9147 0.9185 -0.9400
H 1.5389 0.3519 -1.3639
H -3.2658 0.0122 -0.8808
C -0.5224 -0.1001 -1.0643
C 0.7275 -0.0360 2.0015
C -0.7354 -0.5097 -2.5215

CC[C@H]1C[C@H]2CCCC[C@H]2O[C@@]1(C)N, C12H23NO

Rotational constants (GHz): 1.183, 0.482, 0.407

37
C12H23NO
H -0.5398 0.2986 -1.7482
C -0.5074 3.4562 0.5149
H 1.8950 -0.7801 1.5134
H 0.3502 1.8592 1.6456
C 1.5710 -1.7069 -1.6328
H 1.5355 -2.7891 -1.5225
C 1.1510 -1.0126 -0.3490
O 1.1654 0.4141 -0.5964
C -0.2560 -1.4670 0.1023
C -0.6202 2.1034 1.2033
C 0.5248 3.3775 -0.6025
H -0.8580 -1.5817 -0.8047
H -0.2976 -0.2657 1.8735
H -1.3421 2.1364 2.0226
C 0.1207 2.3119 -1.6118
H 0.9110 -1.4130 -2.4483
H -1.9743 -3.6702 -0.1729
H 2.5876 -1.4138 -1.8927
H 0.4719 -3.4851 0.2993
N 2.1254 -1.2955 0.6722
C -0.2350 -2.8254 0.8029
H 0.8659 2.2130 -2.4020
H 0.1475 -2.7002 1.8172
H -1.4774 3.7450 0.0977
C -0.0946 0.9459 -0.9836
H 1.4996 3.1260 -0.1786
H -0.2315 4.2230 1.2403
H -2.0276 1.1352 -0.0991
H -0.8196 2.6101 -2.0853
H 0.6285 4.3406 -1.1039
H -1.8837 -0.7152 1.3041
H -2.3429 -2.8732 1.3537
H -1.5617 -4.4473 1.3530
C -0.9004 -0.3863 0.9679
C -1.0016 0.9721 0.2478
C -1.6061 -3.4885 0.8379
H 3.0265 -0.9514 0.3644

CC[C@H]1C[C@@H]2CCCC[C@H]2O[C@]1(C)N, C12H23NO

Rotational constants (GHz): 1.123, 0.479, 0.383

37
C12H23NO
H -1.4364 0.8114 0.8612
H -3.0844 2.6324 -1.9685
H 0.4093 -2.9787 1.3831
H 1.2921 0.3058 3.1363
N 2.8249 -0.5534 1.1179
C -2.0873 0.8859 -1.1769
H -1.3204 -1.4950 0.6567
C 0.8713 -0.4850 2.5160
H 0.9043 3.3285 -0.4946
H 1.1558 -1.4492 2.9309
H 3.2055 -0.3355 0.2049
H -2.8088 2.6777 -0.2351
C 0.2267 1.3051 -0.3276
C 0.7547 -1.2925 0.0972
H -0.6651 2.9358 -2.3879
H 1.2763 -1.1203 -0.8529
H 0.6615 1.0243 -1.2997
H -1.7090 0.5791 -2.1585
H -1.2579 4.2383 -1.3749
H 2.0269 -2.9038 0.7110
H -1.0423 -1.4220 -1.0669
H -0.5179 -3.6657 -0.8276
C -1.0521 0.5125 -0.1203
H -0.2126 -0.3878 2.5378
H -3.0064 0.3210 -1.0061
H 3.2530 0.0937 1.7685
C -0.0350 2.7983 -0.3339
C 0.5514 -3.7209 -0.6272
C 0.9740 -2.7569 0.4743
C 1.3989 -0.3247 1.0988
C -1.0666 3.1649 -1.3960
C -0.7338 -0.9879 -0.1139
O 1.1545 1.0494 0.7147
C -2.3617 2.3852 -1.1897
H -0.4020 3.0806 0.6564
H 1.0771 -3.5016 -1.5579
H 0.7815 -4.7487 -0.3500

CC[C@H]1C[C@H]2CCCN[C@]2([C@H](O)C2CCCCC2)N1, C16H30N2O

Rotational constants (GHz): 0.480, 0.309, 0.227

49
C16H30N2O
C 0.0523 -3.3523 2.1314
H 3.4696 2.3256 1.5410
C 0.9210 1.3158 -2.9710
H -2.1188 -1.7637 2.7465
H -1.7392 2.4408 -2.7697
H 0.6319 -4.2709 2.2391
C -1.4351 -3.6685 2.0344
H 1.5394 0.4203 -2.9354
H -0.7820 -1.1477 -2.0102
H 2.3860 1.3291 -0.4511
H 1.5827 -2.3253 1.0054
H -2.4186 0.7918 -1.0218
C -0.4102 1.0122 -3.7094
C -0.2834 -1.2928 0.6943
C -1.6449 1.3528 -2.8696
C 0.7852 2.2010 0.7689
H 1.7208 0.5375 1.7511
C -0.3606 0.8453 -0.8103
H -1.9940 -2.1800 -0.2719
H 1.4847 2.0888 -3.4947
N -0.5311 1.5531 0.4719
H -2.5392 1.0057 -3.3871
C 0.2570 -0.5637 -0.5429
H -1.2028 2.2931 0.3034
C 1.6323 2.1148 -0.5309
H -1.6073 -4.3252 1.1762
H 0.7769 1.5682 2.8099
O 0.1139 -1.3570 -1.7081
C 2.7426 2.3350 2.3532
H 3.2163 1.8921 3.2277
H -1.7709 -4.2082 2.9216
H 2.1533 3.0468 -0.7448
H -2.3461 -0.6721 0.5690
H -0.4491 -0.0457 -3.9657
C 1.4768 1.5788 1.9728
H -3.3048 -2.6155 1.7714
H 2.5178 3.3770 2.5859
H 0.2311 -2.7558 3.0318
C 0.5804 1.7872 -1.5738
H 1.3343 -0.4503 -0.3978
H -0.1260 -0.6390 1.5547
N -1.5892 0.6580 -1.5805
H -0.0042 2.7076 -1.6872
C -1.7784 -1.6011 0.6311
C -2.2404 -2.3878 1.8554
H 0.5898 3.2498 1.0062
C 0.5223 -2.5756 0.9071
H 0.4279 -3.2011 0.0160
H -0.4700 1.5712 -4.6433

CC[C@H]1C[C@H]2CCCN[C@@]2([C@@H](O)C2CCCCC2)N1, C16H30N2O

Rotational constants (GHz): 0.539, 0.253, 0.223

49
C16H30N2O
H 0.3117 1.9978 -0.3071
H 1.1925 -1.9291 2.5635
H -3.9468 -0.2484 0.0261
H -0.5974 -1.3663 -0.4936
H 0.9458 -3.5510 -2.0821
N 2.2865 0.0085 -0.6631
H 2.1339 -4.8113 -1.7395
C 3.2397 1.1252 1.2647
C -4.2217 1.8763 0.1232
H -4.0116 0.3744 1.6646
H 2.5207 2.1314 -0.5011
H 0.0258 -0.0116 1.7999
C -2.1022 0.6211 0.6995
H -3.9778 2.6974 0.8042
C 1.9610 -3.2956 -0.1984
C -3.6293 0.5827 0.6642
C 1.3742 -4.1696 -1.2950
H -1.7212 2.4445 -2.1987
H -3.9681 1.4061 -1.9573
H 2.2483 -0.0265 -1.6722
C -1.5118 0.9313 -0.6782
C 3.0266 1.1918 -0.2367
H 2.7724 -2.6807 -0.5901
H -4.0413 3.1282 -1.6308
H 3.8722 0.2656 1.4909
H 0.1777 0.3623 -2.5738
C 0.9127 -0.0625 -0.1642
H 3.7623 2.0173 1.6127
C 1.5136 -1.5389 1.5977
H -1.7428 -0.3375 1.0734
H 0.5834 -4.8116 -0.9027
H 2.0354 0.8136 3.0385
H 3.9837 1.1881 -0.7576
C 0.9347 -2.3610 0.4246
H 2.6016 -1.5776 1.5647
H -1.7737 1.3845 1.4132
C 0.0224 1.0523 -0.7722
C -3.6498 2.1821 -1.2543
C 1.0215 -0.1045 1.3736
N 0.4113 -1.3775 -0.5610
H 1.3635 1.9502 1.8892
H -5.3098 1.8077 0.0837
O 0.3610 1.2079 -2.1520
H -1.8120 0.1221 -1.3597
H 0.0897 -2.9645 0.7691
C 1.8955 0.9971 1.9710
H -1.8155 3.0489 -0.5532
C -2.1280 2.2304 -1.2124
H 2.3795 -3.9211 0.5952